Acidities, calculated (isolated molecules, 298.15 K, machine-learned potential, ±0.5 kcal/mol)

NC(=O)CC(=O)NCCO:

ion formed	atom	deprotonation enthalpy (kcal/mol)
NC(=O)CC(=O)[N-]CCO	N	339.8
NC(=O)[CH-]C(=O)NCCO	C	340.4
[NH-]C(=O)CC(=O)NCCO	N	342.0
NC(=O)CC(=O)NCC[O-]	O	355.0

NC(=O)CC(=O)NCCc1ccccc1:

ion formed	atom	deprotonation enthalpy (kcal/mol)
NC(=O)CC(=O)[N-]CCc1ccccc1	N	345.7
[NH-]C(=O)CC(=O)NCCc1ccccc1	N	346.8
NC(=O)[CH-]C(=O)NCCc1ccccc1	C	347.7

NC(=O)CC(=O)NCCl:

ion formed	atom	deprotonation enthalpy (kcal/mol)
NC(=O)[CH-]C(=O)NCCl	C	339.2
NC(=O)CC(=O)[N-]CCl	N	339.4
[NH-]C(=O)CC(=O)NCCl	N	342.0

NC(=O)CC(=O)NC[N+](=O)[O-]:

ion formed	atom	deprotonation enthalpy (kcal/mol)
NC(=O)CC(=O)[N-]C[N+](=O)[O-]	N	333.8
NC(=O)[CH-]C(=O)NC[N+](=O)[O-]	C	338.5
NC(=O)CC(=O)N[CH-][N+](=O)[O-]	C	339.0
[NH-]C(=O)CC(=O)NC[N+](=O)[O-]	N	340.2